## Electron affinities of radicals (computed, gas phase, 298.15 K, machine-learned potential, ±3 kJ/mol)

| radical | anion | electron affinity (kJ/mol) |
| --- | --- | --- |
| C1C[N]C2CNCSC2C1 | C1C[N-]C2CNCSC2C1 | 122 |
| COC(=O)c1cccc([N]CN(C)C)c1 | COC(=O)c1cccc([N-]CN(C)C)c1 | 194 |
| CN1CC([S])(NC(=O)c2cnns2)CC1CCO | CN1CC([S-])(NC(=O)c2cnns2)CC1CCO | 298 |
| CN1CC(S)([N]C(=O)c2cnns2)CC1CCO | CN1CC(S)([N-]C(=O)c2cnns2)CC1CCO | 382 |